**Interaction energies (computed, gas phase, molecules kept rigid in the shapes that they have in contact, zero with the same shapes far apart, ±0.1 kcal/mol)**

OC(O)(S)CBr and acetaldehyde, CC=O, Br···C

distance (Å): energy (kcal/mol)
- 3.60: -4.1
- 3.80: -6.5
- 4.00: -7.0
- 4.20: -6.7
- 4.40: -6.0
- 4.70: -4.8
- 5.00: -3.7
- 5.50: -2.4
- 6.00: -1.5
- 7.00: -0.7
- 8.00: -0.3
- 10.00: -0.1

C=C[C@@H]1C=N1 and fluoroform, FC(F)F, N···C

- 2.81: -1.7
- 3.01: -3.7
- 3.21: -4.2
- 3.41: -3.9
- 3.61: -3.4
- 3.91: -2.7
- 4.21: -2.1
- 4.71: -1.4
- 5.21: -0.9
- 6.21: -0.5
- 7.21: -0.3
- 9.21: -0.1

O/N=C/C[SiH3] and c1cnc[nH]1, N···H

- 1.61: -2.4
- 1.81: -6.2
- 2.01: -7.0
- 2.21: -6.6
- 2.41: -5.7
- 2.71: -4.2
- 3.01: -3.1
- 3.51: -1.8
- 4.01: -1.1
- 5.01: -0.4
- 6.01: -0.2
- 8.01: -0.1

bromomethane, CBr and 2-pyridone, O=c1cccc[nH]1, Br···H

- 2.15: -2.9
- 2.35: -6.5
- 2.55: -7.2
- 2.75: -6.8
- 2.95: -6.0
- 3.25: -4.6
- 3.55: -3.5
- 4.05: -2.2
- 4.55: -1.4
- 5.55: -0.7
- 6.55: -0.4
- 8.55: -0.2